## Tautomers, calculated (gas phase, 298.15 K, ±1.5 kJ/mol)

tautomer A	tautomer B	ΔH (A to B) (kJ/mol)	ΔG (A to B) (kJ/mol)	B at equilibrium (%)
CN=c1cn[nH]cc1O	CNc1cnncc1O	-15.6	-16.9	>99
CNC1C=NN=CC1=O	CNc1cnncc1O	-113.8	-112.4	>99
CN=C1C=NNCC1=O	CNc1cnncc1O	-74.4	-73.4	>99
CNc1c[nH]ncc1=O	CNc1cnncc1O	22.8	22.5	<1
CCOC=C(O)O	CCOCC(=O)O	-99.8	-97.4	>99
COC(O)=CC1CO1	COC(=O)CC1CO1	-91.2	-93.7	>99
O=c1[nH]nn[nH]1	Oc1nn[nH]n1	30.4	29.5	<1
O=c1nn[nH][nH]1	Oc1nn[nH]n1	-63.4	-63.0	>99
Oc1nnn[nH]1	Oc1nn[nH]n1	-5.3	-4.8	88
COCN=C(O)CN	COCNC(=O)CN	-59.5	-60.3	>99
COCNC(O)=CN	COCNC(=O)CN	-91.3	-91.8	>99
COCNC(O)C=N	COCNC(=O)CN	-94.0	-96.0	>99
Nc1nccc(=S)[nH]1	Nc1nccc(S)n1	-12.7	-14.0	>99
N=C1N=CCC(S)=N1	Nc1nccc(S)n1	-129.7	-127.9	>99
N=c1nc(S)cc[nH]1	Nc1nccc(S)n1	-66.4	-66.2	>99
N=C1N=CCC(=S)N1	Nc1nccc(S)n1	-77.3	-76.2	>99